# Conformers (calculated, gas phase, atoms numbered as in the SMILES, hydrogens last, ±0.4 kJ/mol)

## C=C[C@@H]1S[C@]1(OC)OCCc1cc(S(=O)(=O)C[N+](=O)[O-])ccn1

| conformer | shape | energy above the lowest (kJ/mol) |
| --- | --- | --- |
| 1 | C1-C2-C3-S4 -132°; S4-C5-O6-C7 -74°; S4-C5-O8-C9 -158°; C5-O8-C9-C10 168°; O8-C9-C10-C11 -62° | 0.00 |
| 2 | C1-C2-C3-S4 -138°; S4-C5-O6-C7 156°; S4-C5-O8-C9 82°; C5-O8-C9-C10 175°; O8-C9-C10-C11 -56° | 8.93 |
| 3 | C1-C2-C3-S4 -133°; S4-C5-O6-C7 151°; S4-C5-O8-C9 71°; C5-O8-C9-C10 103°; O8-C9-C10-C11 59° | 28.61 |
| 4 | C1-C2-C3-S4 -133°; S4-C5-O6-C7 154°; S4-C5-O8-C9 90°; C5-O8-C9-C10 -74°; O8-C9-C10-C11 88° | 31.05 |
| 5 | C1-C2-C3-S4 -11°; S4-C5-O6-C7 158°; S4-C5-O8-C9 73°; C5-O8-C9-C10 -115°; O8-C9-C10-C11 -63° | 31.65 |

## C=C[C@@H]1S[C@@H]2C[C@@H](C)[C@H](N)[C@H](CC(=O)c3nnsn3)[C@H]2N1P(C)C

| conformer | shape | energy above the lowest (kJ/mol) |
| --- | --- | --- |
| 1 | C1-C2-C3-S4 132°; C7-C9-N10-H37 48°; C9-C11-C12-C13 45°; C11-C12-C13-O14 -105°; C12-C13-C15-N16 5°; S4 on C5 equatorial; C8 on C7 axial; N10 on C9 axial; C12 on C11 equatorial; N21 on C20 equatorial | 0.00 |
| 2 | C1-C2-C3-S4 130°; C7-C9-N10-H37 66°; C9-C11-C12-C13 -62°; C11-C12-C13-O14 -76°; C12-C13-C15-N16 -5°; S4 on C5 equatorial; C8 on C7 axial; N10 on C9 axial; C12 on C11 equatorial; N21 on C20 equatorial | 0.42 |
| 3 | C1-C2-C3-S4 131°; C7-C9-N10-H37 -50°; C9-C11-C12-C13 109°; C11-C12-C13-O14 -41°; C12-C13-C15-N16 -4°; S4 on C5 equatorial; C8 on C7 axial; N10 on C9 axial; C12 on C11 equatorial; N21 on C20 equatorial | 1.87 |
| 4 | C1-C2-C3-S4 -1°; C7-C9-N10-H37 -26°; C9-C11-C12-C13 -33°; C11-C12-C13-O14 103°; C12-C13-C15-N16 166°; S4 on C5 equatorial; C8 on C7 axial; N10 on C9 axial; C12 on C11 equatorial; N21 on C20 equatorial | 9.08 |
| 5 | C1-C2-C3-S4 134°; C7-C9-N10-H37 70°; C9-C11-C12-C13 79°; C11-C12-C13-O14 -2°; C12-C13-C15-N16 -11°; S4 on C5 equatorial; C8 on C7 axial; N10 on C9 axial; C12 on C11 equatorial; N21 on C20 equatorial | 17.73 |

## C=C[C@@H]1S[C@@H]2C[C@H](C)[C@H](N)[C@H](CC(=O)c3nnsn3)[C@@H]2N1P(C)C

| conformer | shape | energy above the lowest (kJ/mol) |
| --- | --- | --- |
| 1 | C1-C2-C3-S4 -16°; C7-C9-N10-H37 51°; C9-C11-C12-C13 172°; C11-C12-C13-O14 -19°; C12-C13-C15-N16 10°; S4 on C5 equatorial; C8 on C7 equatorial; N10 on C9 axial; C12 on C11 equatorial; N21 on C20 axial | 0.00 |
| 2 | C1-C2-C3-S4 127°; C7-C9-N10-H37 179°; C9-C11-C12-C13 163°; C11-C12-C13-O14 -21°; C12-C13-C15-N16 3°; S4 on C5 equatorial; C8 on C7 equatorial; N10 on C9 axial; C12 on C11 equatorial; N21 on C20 axial | 5.28 |
| 3 | C1-C2-C3-S4 123°; C7-C9-N10-H37 148°; C9-C11-C12-C13 73°; C11-C12-C13-O14 7°; C12-C13-C15-N16 180°; S4 on C5 equatorial; C8 on C7 equatorial; N10 on C9 axial; C12 on C11 equatorial; N21 on C20 axial | 16.20 |
| 4 | C1-C2-C3-S4 -107°; C7-C9-N10-H37 76°; C9-C11-C12-C13 75°; C11-C12-C13-O14 3°; C12-C13-C15-N16 -7°; S4 on C5 equatorial; C8 on C7 equatorial; N10 on C9 axial; C12 on C11 equatorial; N21 on C20 axial | 17.07 |
| 5 | C1-C2-C3-S4 120°; C7-C9-N10-H37 -88°; C9-C11-C12-C13 166°; C11-C12-C13-O14 104°; C12-C13-C15-N16 170°; S4 on C5 equatorial; C8 on C7 equatorial; N10 on C9 axial; C12 on C11 equatorial; N21 on C20 axial | 20.06 |